Isomers, computed (gas phase, 298.15 K):

C8H12O (±0.8 kJ/mol):

| isomer | relative enthalpy (kJ/mol) |
| --- | --- |
| C=C[C@@H]1C[C@H]1CC(C)=O | 0 |
| C=C[C@@H]1C[C@@H]1CC(C)=O | 2 |

C8H13N3O4S3 (±3 kJ/mol):

| isomer | relative enthalpy (kJ/mol) |
| --- | --- |
| CS(=O)(=O)[C@@]12SCN[C@]1(S(N)(=O)=O)CC[C@@H]2C#N | 33 |
| NS(=O)(=O)[C@@H]1CCC[C@H]1NS(=O)(=O)c1cncs1 | 0 |
| CS(=O)(=O)[C@@]1(S(=O)(=O)CN)CCc2nsnc2C1 | 14 |

C13H14N4O (±3 kJ/mol):

| isomer | relative enthalpy (kJ/mol) |
| --- | --- |
| O=C(Nc1cn[nH]c1)[C@@H]1CCc2cnccc2C1 | 0 |
| Nc1cccc(N[C@@H]2Cc3ncncc3[C@@H]2O)c1 | 8 |
| C[C@@H]1CCc2cc([C@@H](O)c3ccnnn3)ncc21 | 163 |